# Bond dissociation enthalpy by substituent (computed, gas phase, 298.15 K, from a machine-learned potential, ±2 kJ/mol)

substituent,molecule,product,bond dissociation enthalpy (kJ/mol)
dimethylamino,C#Cc1cccc(N(C)C)n1,C#Cc1cc[c]c(N(C)C)n1 + [H],466
phenyl,C#Cc1cccc(-c2ccccc2)n1,C#Cc1cc[c]c(-c2ccccc2)n1 + [H],469
tert-butyl,C#Cc1cccc(C(C)(C)C)n1,C#Cc1cc[c]c(C(C)(C)C)n1 + [H],469
ethyl,C#Cc1cccc(CC)n1,C#Cc1cc[c]c(CC)n1 + [H],473
isopropyl,C#Cc1cccc(C(C)C)n1,C#Cc1cc[c]c(C(C)C)n1 + [H],473
vinyl,C#Cc1cccc(C=C)n1,C#Cc1cc[c]c(C=C)n1 + [H],474
aminomethyl,C#Cc1cccc(CN)n1,C#Cc1cc[c]c(CN)n1 + [H],474
amino,C#Cc1cccc(N)n1,C#Cc1cc[c]c(N)n1 + [H],474
benzyl,C#Cc1cccc(Cc2ccccc2)n1,C#Cc1cc[c]c(Cc2ccccc2)n1 + [H],474
cyclopropyl,C#Cc1cccc(C2CC2)n1,C#Cc1cc[c]c(C2CC2)n1 + [H],474
H,C#Cc1ccccn1,C#Cc1cc[c]cn1 + [H],475
hydroxymethyl,C#Cc1cccc(CO)n1,C#Cc1cc[c]c(CO)n1 + [H],476
methylthio,C#Cc1cccc(SC)n1,C#Cc1cc[c]c(SC)n1 + [H],477
mercapto,C#Cc1cccc(S)n1,C#Cc1cc[c]c(S)n1 + [H],477
acetoxy,C#Cc1cccc(OC(C)=O)n1,C#Cc1cc[c]c(OC(C)=O)n1 + [H],478
ethynyl,C#Cc1cccc(C#C)n1,C#Cc1[c]ccc(C#C)n1 + [H],478
acetamido,C#Cc1cccc(NC(C)=O)n1,C#Cc1cc[c]c(NC(C)=O)n1 + [H],479
bromo,C#Cc1cccc(Br)n1,C#Cc1cc[c]c(Br)n1 + [H],480
chloro,C#Cc1cccc(Cl)n1,C#Cc1cc[c]c(Cl)n1 + [H],481
trifluoromethyl,C#Cc1cccc(C(F)(F)F)n1,C#Cc1cc[c]c(C(F)(F)F)n1 + [H],481
methoxy,C#Cc1cccc(OC)n1,C#Cc1cc[c]c(OC)n1 + [H],481
cyano,C#Cc1cccc(C#N)n1,C#Cc1cc[c]c(C#N)n1 + [H],481
hydroxy,C#Cc1cccc(O)n1,C#Cc1cc[c]c(O)n1 + [H],482
methoxycarbonyl,C#Cc1cccc(C(=O)OC)n1,C#Cc1cc[c]c(C(=O)OC)n1 + [H],482
fluoro,C#Cc1cccc(F)n1,C#Cc1cc[c]c(F)n1 + [H],483
acetyl,C#Cc1cccc(C(C)=O)n1,C#Cc1cc[c]c(C(C)=O)n1 + [H],483
formyl,C#Cc1cccc(C=O)n1,C#Cc1cc[c]c(C=O)n1 + [H],484
nitro,C#Cc1cccc([N+](=O)[O-])n1,C#Cc1cc[c]c([N+](=O)[O-])n1 + [H],484
carbamoyl,C#Cc1cccc(C(N)=O)n1,C#Cc1cc[c]c(C(N)=O)n1 + [H],485
carboxy,C#Cc1cccc(C(=O)O)n1,C#Cc1cc[c]c(C(=O)O)n1 + [H],486
methylsulfonyl,C#Cc1cccc(S(C)(=O)=O)n1,C#Cc1cc[c]c(S(C)(=O)=O)n1 + [H],487

substituent,molecule,product,bond dissociation enthalpy (kJ/mol)
phenyl,O=CN1CCN(c2ccccc2)CC1,O=CN1C[CH]N(c2ccccc2)CC1 + [H],383
tert-butyl,CC(C)(C)N1CCN(C=O)CC1,CC(C)(C)N1[CH]CN(C=O)CC1 + [H],388
vinyl,C=CN1CCN(C=O)CC1,C=CN1[CH]CN(C=O)CC1 + [H],388
aminomethyl,NCN1CCN(C=O)CC1,NCN1[CH]CN(C=O)CC1 + [H],389
methyl,CN1CCN(C=O)CC1,CN1[CH]CN(C=O)CC1 + [H],390
hydroxymethyl,O=CN1CCN(CO)CC1,O=CN1C[CH]N(CO)CC1 + [H],390
ethyl,CCN1CCN(C=O)CC1,CCN1[CH]CN(C=O)CC1 + [H],390
dimethylamino,CN(C)N1CCN(C=O)CC1,CN(C)N1[CH]CN(C=O)CC1 + [H],390
benzyl,O=CN1CCN(Cc2ccccc2)CC1,O=CN1C[CH]N(Cc2ccccc2)CC1 + [H],390
H,O=CN1CCNCC1,O=CN1C[CH]NCC1 + [H],391
acetyl,CC(=O)N1CCN(C=O)CC1,CC(=O)N1[CH]CN(C=O)CC1 + [H],392
cyclopropyl,O=CN1CCN(C2CC2)CC1,O=CN1C[CH]N(C2CC2)CC1 + [H],394
methylthio,CSN1CCN(C=O)CC1,CSN1[CH]CN(C=O)CC1 + [H],395
amino,NN1CCN(C=O)CC1,NN1[CH]CN(C=O)CC1 + [H],395
ethynyl,C#CN1CCN(C=O)CC1,C#CN1[CH]CN(C=O)CC1 + [H],395
carbamoyl,NC(=O)N1CCN(C=O)CC1,NC(=O)N1[CH]CN(C=O)CC1 + [H],395
nitro,O=CN1CCN([N+](=O)[O-])CC1,O=CN1C[CH]N([N+](=O)[O-])CC1 + [H],396
methoxycarbonyl,COC(=O)N1CCN(C=O)CC1,COC(=O)N1[CH]CN(C=O)CC1 + [H],397
isopropyl,CC(C)N1CCN(C=O)CC1,CC(C)N1[CH]CN(C=O)CC1 + [H],397
formyl,O=CN1CCN(C=O)CC1,O=CN1[CH]CN(C=O)CC1 + [H],397
carboxy,O=CN1CCN(C(=O)O)CC1,O=CN1C[CH]N(C(=O)O)CC1 + [H],397
mercapto,O=CN1CCN(S)CC1,O=CN1C[CH]N(S)CC1 + [H],398
acetamido,CC(=O)NN1CCN(C=O)CC1,CC(=O)NN1[CH]CN(C=O)CC1 + [H],400
methylsulfonyl,CS(=O)(=O)N1CCN(C=O)CC1,CS(=O)(=O)N1[CH]CN(C=O)CC1 + [H],400
methoxy,CON1CCN(C=O)CC1,CON1[CH]CN(C=O)CC1 + [H],402
cyano,N#CN1CCN(C=O)CC1,N#CN1[CH]CN(C=O)CC1 + [H],403
hydroxy,O=CN1CCN(O)CC1,O=CN1C[CH]N(O)CC1 + [H],403
trifluoromethyl,O=CN1CCN(C(F)(F)F)CC1,O=CN1C[CH]N(C(F)(F)F)CC1 + [H],403
acetoxy,CC(=O)ON1CCN(C=O)CC1,CC(=O)ON1[CH]CN(C=O)CC1 + [H],405
fluoro,O=CN1CCN(F)CC1,O=CN1C[CH]N(F)CC1 + [H],407

substituent,molecule,product,bond dissociation enthalpy (kJ/mol)
carbamoyl,C=CN1CCC(C(N)=O)CC1=O,C=CN1[CH]CC(C(N)=O)CC1=O + [H],388
cyclopropyl,C=CN1CCC(C2CC2)CC1=O,C=CN1[CH]CC(C2CC2)CC1=O + [H],388
ethyl,C=CN1CCC(CC)CC1=O,C=CN1[CH]CC(CC)CC1=O + [H],389
methyl,C=CN1CCC(C)CC1=O,C=CN1[CH]CC(C)CC1=O + [H],389
ethynyl,C#CC1CCN(C=C)C(=O)C1,C#CC1C[CH]N(C=C)C(=O)C1 + [H],389
H,C=CN1CCCCC1=O,C=CN1[CH]CCCC1=O + [H],389
vinyl,C=CC1CCN(C=C)C(=O)C1,C=CC1C[CH]N(C=C)C(=O)C1 + [H],389
isopropyl,C=CN1CCC(C(C)C)CC1=O,C=CN1[CH]CC(C(C)C)CC1=O + [H],389
acetyl,C=CN1CCC(C(C)=O)CC1=O,C=CN1[CH]CC(C(C)=O)CC1=O + [H],389
mercapto,C=CN1CCC(S)CC1=O,C=CN1[CH]CC(S)CC1=O + [H],389
phenyl,C=CN1CCC(c2ccccc2)CC1=O,C=CN1[CH]CC(c2ccccc2)CC1=O + [H],389
methylthio,C=CN1CCC(SC)CC1=O,C=CN1[CH]CC(SC)CC1=O + [H],389
formyl,C=CN1CCC(C=O)CC1=O,C=CN1[CH]CC(C=O)CC1=O + [H],389
amino,C=CN1CCC(N)CC1=O,C=CN1[CH]CC(N)CC1=O + [H],389
cyano,C=CN1CCC(C#N)CC1=O,C=CN1[CH]CC(C#N)CC1=O + [H],389
benzyl,C=CN1CCC(Cc2ccccc2)CC1=O,C=CN1[CH]CC(Cc2ccccc2)CC1=O + [H],389
methoxycarbonyl,C=CN1CCC(C(=O)OC)CC1=O,C=CN1[CH]CC(C(=O)OC)CC1=O + [H],389
dimethylamino,C=CN1CCC(N(C)C)CC1=O,C=CN1[CH]CC(N(C)C)CC1=O + [H],389
acetoxy,C=CN1CCC(OC(C)=O)CC1=O,C=CN1[CH]CC(OC(C)=O)CC1=O + [H],390
tert-butyl,C=CN1CCC(C(C)(C)C)CC1=O,C=CN1[CH]CC(C(C)(C)C)CC1=O + [H],390
bromo,C=CN1CCC(Br)CC1=O,C=CN1[CH]CC(Br)CC1=O + [H],390
trifluoromethyl,C=CN1CCC(C(F)(F)F)CC1=O,C=CN1[CH]CC(C(F)(F)F)CC1=O + [H],390
hydroxymethyl,C=CN1CCC(CO)CC1=O,C=CN1[CH]CC(CO)CC1=O + [H],390
chloro,C=CN1CCC(Cl)CC1=O,C=CN1[CH]CC(Cl)CC1=O + [H],390
acetamido,C=CN1CCC(NC(C)=O)CC1=O,C=CN1[CH]CC(NC(C)=O)CC1=O + [H],390
methylsulfonyl,C=CN1CCC(S(C)(=O)=O)CC1=O,C=CN1[CH]CC(S(C)(=O)=O)CC1=O + [H],390
nitro,C=CN1CCC([N+](=O)[O-])CC1=O,C=CN1[CH]CC([N+](=O)[O-])CC1=O + [H],391
hydroxy,C=CN1CCC(O)CC1=O,C=CN1[CH]CC(O)CC1=O + [H],391
methoxy,C=CN1CCC(OC)CC1=O,C=CN1[CH]CC(OC)CC1=O + [H],391
fluoro,C=CN1CCC(F)CC1=O,C=CN1[CH]CC(F)CC1=O + [H],391
aminomethyl,C=CN1CCC(CN)CC1=O,C=CN1[CH]CC(CN)CC1=O + [H],392
carboxy,C=CN1CCC(C(=O)O)CC1=O,C=CN1[CH]CC(C(=O)O)CC1=O + [H],393